# Calculated geometry (isolated molecules, Å, at the energy minimum)

## CS(=O)(=O)[C@@H]1CCC[C@@H](O)N1, C6H13NO3S

Rotational constants (GHz): 1.829, 0.664, 0.595

24
CS(=O)(=O)[C@@H]1CCC[C@@H](O)N1 C6H13NO3S
N 0.968 -0.060 -0.564
S 0.056 2.307 0.110
O -1.194 2.984 0.300
C -1.148 -0.122 0.660
C -0.299 0.619 -0.359
H 1.715 1.507 1.569
H -1.945 -1.559 -0.733
H 1.822 -1.832 -1.143
H 0.181 1.879 2.430
C 0.882 2.197 1.666
H -2.095 0.399 0.789
H 0.550 -2.309 0.861
H -0.146 -3.229 -0.476
H 1.237 3.204 1.871
H 1.547 0.488 -1.189
H -0.874 0.762 -1.284
C -0.011 -2.228 -0.071
H 0.691 -1.079 -2.973
O 1.005 2.801 -0.851
H -1.918 -2.117 0.934
C 0.816 -1.417 -1.049
O 0.145 -1.501 -2.305
H -0.627 -0.135 1.620
C -1.357 -1.558 0.186

## CS(=O)(=O)[C@@H]1CCC[C@H](O)N1, C6H13NO3S

Rotational constants (GHz): 1.612, 0.861, 0.740

24
CS(=O)(=O)[C@@H]1CCC[C@H](O)N1 C6H13NO3S
C -1.395 1.752 0.239
H -1.727 2.332 1.099
N -1.112 -0.522 -0.552
C 0.549 1.149 -1.224
H 0.103 -2.607 1.073
H 1.811 -3.121 0.998
H -0.237 0.016 1.873
C 0.068 2.037 -0.079
O 2.744 -1.101 -0.695
H -1.365 -1.494 -0.459
H -2.713 0.090 0.556
C 0.993 -2.656 0.452
H 0.409 -0.894 -1.900
H -2.015 2.029 -0.616
C 0.241 -0.327 -0.982
H 0.817 -3.188 -0.480
H 0.186 3.082 -0.364
H 0.688 1.877 0.802
S 1.550 -1.015 0.098
H 0.027 1.424 -2.142
H 1.617 1.272 -1.403
O 1.597 -0.302 1.353
C -1.642 0.279 0.535
O -1.194 -0.113 1.819